# Isomers, calculated (gas phase, 298.15 K)

## C3H7NS2 (±0.16 kcal/mol)

isomer: relative enthalpy (kcal/mol)
CS[C@H]1N[C@@H]1S: 0.0
CS[C@H]1N[C@H]1S: 1.0

## C4H7F3O2 (±0.4 kcal/mol)

CO[C@](O)(F)CC(F)F: 0.0
OC(O)(CCF)C(F)F: 1.1
CO[C@H](O)CC(F)(F)F: 1.2

## C14H10ClFS (±0.7 kcal/mol)

Fc1ccc(C(=S)Cc2ccc(Cl)cc2)cc1: 0.0
Fc1ccc(CC(=S)c2ccc(Cl)cc2)cc1: 0.3

## C10H11NOS (±0.2 kcal/mol)

C=C(C)[C@H]1C(=O)N[C@@H]1c1cccs1: 0.0
C=C(C)[C@H]1C(=O)N[C@H]1c1cccs1: 0.4

## C8H11F6NO (±0.3 kcal/mol)

CN(COC(F)(F)F)[C@H]1CC[C@@H]1C(F)(F)F: 0.0
CN(COC(F)(F)F)[C@H]1CC[C@H]1C(F)(F)F: 2.1

## C14H21N3O2S2 (±0.3 kcal/mol)

NNc1cccc(S(=O)(=O)N[C@H]2C[C@H]3CCSC[C@@H]3C2)c1: 0.0
NNc1cccc(S(=O)(=O)N[C@H]2C[C@@H]3CCSC[C@H]3C2)c1: 0.1
NNc1cccc(S(=O)(=O)N[C@@H]2C[C@@H]3CCSC[C@@H]3C2)c1: 0.5
NNc1cccc(S(=O)(=O)N[C@H]2C[C@@H]3CCSC[C@@H]3C2)c1: 1.6

## C5H7Cl (±0.16 kcal/mol)

C=C(C)/C=C/Cl: 0.0
C=C(C)/C=C\Cl: 2.5

## C13H17NO4S2 (±0.3 kcal/mol)

CO[C@H]1C[C@]2(Oc3ccccc3S(N)(=O)=O)CSC[C@H]12: 0.0
CO[C@H]1C[C@@]2(Oc3ccccc3S(N)(=O)=O)CSC[C@@H]12: 1.5
CO[C@H]1C[C@@]2(Oc3ccccc3S(N)(=O)=O)CSC[C@H]12: 12.8
CO[C@H]1C[C@]2(Oc3ccccc3S(N)(=O)=O)CSC[C@@H]12: 15.8